Geometry (calculated, isolated molecules, Å, at the energy minimum)

**[SiH3]C([SiH3])c1ccccc1, C7H12Si2**

21
[SiH3]C([SiH3])c1ccccc1
H 0.3417 0.1250 2.1087
C 0.0103 0.3575 0.0153
H 2.9082 -0.7131 0.8320
H -0.1008 3.6363 -0.8746
H 1.5969 -2.5480 0.0013
H -0.2225 -1.2752 -1.3651
Si 1.7381 -1.5715 1.1000
Si -1.3533 -1.5196 1.5902
H -1.5906 -2.4929 0.5054
H 1.9498 -2.3091 2.3626
C -0.3632 0.6124 -2.3674
C -0.3310 1.9961 -2.2405
C -0.1281 2.5615 -0.9867
H -1.1888 -2.2579 2.8595
H -2.5200 -0.6216 1.6938
C -0.1943 -0.1991 -1.2511
H -0.5203 0.1605 -3.3367
C 0.1918 -0.5158 1.2326
H -0.4622 2.6264 -3.1082
C 0.0406 1.7495 0.1284
H 0.1977 2.1985 1.1005

Rotational constants (GHz): 1.927, 0.736, 0.674

**[SiH3][C@@H](c1ccccc1)C1CCC1, C11H16Si**

28
[SiH3][C@@H](c1ccccc1)C1CCC1
C 0.8744 3.0689 1.9950
H -0.5812 2.2053 3.3153
Si -2.1360 0.3974 -1.4313
H -1.3200 -3.0582 -1.3440
H -0.9363 -1.5084 0.5660
C 1.0500 2.0250 -0.1700
H 1.9151 -1.3989 -0.5077
C -0.3587 -2.5585 -1.2442
H 1.1899 3.8234 2.7012
H 2.2331 3.6992 0.4574
H -1.3061 0.4920 1.7109
H 1.4565 -1.7885 1.1619
C 0.0535 1.1059 0.1610
H -0.0002 -2.2762 -2.2354
H 1.5123 1.9739 -1.1477
C -0.5267 1.1888 1.4303
C -0.1195 2.1587 2.3389
H 1.4999 -3.8260 -0.9707
C 1.4579 2.9989 0.7356
C 0.7515 -3.2542 -0.4275
C -0.3843 0.0549 -0.8283
H 0.2679 0.1270 -1.7064
C -0.2512 -1.3590 -0.2727
H 0.3282 -3.8791 0.3573
H -2.5234 -0.5835 -2.4677
C 1.1558 -1.8681 0.1199
H -2.2239 1.7574 -1.9986
H -3.0784 0.2818 -0.2984

Rotational constants (GHz): 1.258, 0.539, 0.446

**[SiH3]C(c1ccccc1)c1ccccc1, C13H14Si**

28
[SiH3]C(c1ccccc1)c1ccccc1
H -2.6665 -3.8774 -1.4243
C 0.3136 1.3228 1.6175
C 0.9417 0.8336 0.4701
H -0.1760 3.3904 -1.1455
C 2.2927 0.4907 0.5521
C 0.2077 0.6617 -0.8381
H -0.3869 -0.6656 -3.1029
H -2.0808 2.1555 -0.3378
C -1.8715 -2.4501 -0.0295
H 4.0440 0.3636 1.7802
C -0.8052 -1.1637 -2.2368
C -0.5811 -0.6279 -0.9652
H -0.9527 -0.9028 1.1326
H 2.7941 0.1084 -0.3280
C 2.3594 1.1190 2.8770
C -1.1244 -1.2874 0.1371
C -1.5497 -2.3242 -2.4043
H -0.7327 1.5989 1.5825
C 1.0143 1.4620 2.8114
C -2.0892 -2.9727 -1.2981
H -1.7042 -2.7235 -3.3970
H 0.9574 0.6558 -1.6358
Si -0.9224 2.1204 -1.2525
C 2.9976 0.6323 1.7414
H 2.9057 1.2330 3.8024
H -1.4143 1.9524 -2.6340
H -2.2794 -2.9492 0.8384
H 0.5087 1.8441 3.6872

Rotational constants (GHz): 1.038, 0.403, 0.347

**[SiH3][C@@H](c1ccccc1)c1cccs1, C11H12SSi**

25
[SiH3][C@@H](c1ccccc1)c1cccs1
H -1.3736 0.4500 3.0421
H -4.3000 0.4131 -0.8081
H 0.5765 1.6187 2.2595
C -1.3321 1.6586 -1.8527
C 2.4323 -0.3177 0.4912
H 2.5242 0.5835 1.0803
H -0.6042 -1.6275 1.1579
S 1.4816 -2.3789 -0.6643
C -0.1045 -0.6886 0.8984
C -2.7077 1.4699 -1.7882
H 3.7537 -2.6785 -1.5007
C -3.2324 0.5728 -0.8640
C 3.5141 -0.9050 -0.2228
Si -0.0054 0.2866 2.5153
H 4.5184 -0.5110 -0.2312
C 1.2563 -1.0061 0.3534
H -3.3639 2.0120 -2.4539
C -1.0023 0.0559 -0.0714
H 0.8261 -0.4323 3.5008
H -0.9136 2.3494 -2.5714
H 0.5852 1.1028 -1.0646
C -0.4852 0.9587 -1.0000
C -2.3852 -0.1268 -0.0132
H -2.8001 -0.8266 0.7019
C 3.1418 -2.0329 -0.8943

Rotational constants (GHz): 1.006, 0.434, 0.367

**[SiH3]Cc1ccccc1, C7H10Si**

18
[SiH3]Cc1ccccc1
C -0.8368 -0.3742 -2.1001
H -2.0377 0.5332 -0.5720
H -1.5298 -0.1252 -2.8915
H 0.5558 -1.3578 -3.4072
C 1.2169 -1.3773 -1.3637
C 0.9279 -1.0048 -0.0561
C -0.5440 0.1107 1.6591
H 2.1300 -1.9144 -1.5786
H -1.6211 0.1393 1.8335
H -0.1211 -0.5985 2.3726
C 0.3341 -1.0651 -2.3913
H 1.6208 -1.2524 0.7382
C -1.1239 -0.0046 -0.7912
C -0.2495 -0.3205 0.2499
H 1.6363 1.7742 1.8185
Si 0.1729 1.8113 2.0089
H -0.4074 2.7972 1.0759
H -0.1234 2.2288 3.3951

Rotational constants (GHz): 3.960, 1.012, 0.909

**c1ccc([C@@H](C2CCC2)C2CC2)cc1, C14H18**

32
c1ccc([C@@H](C2CCC2)C2CC2)cc1
H -0.7681 2.9457 -3.0553
H 0.6946 1.1598 0.4841
H 0.0020 0.1019 -2.9174
H -2.1360 1.8025 2.7641
H -0.8096 2.8609 -0.5580
H 0.1514 -4.2553 -0.2989
C 2.0912 -3.3420 -0.1824
C -0.0999 0.9399 -2.2318
H -1.9697 1.6443 -3.1213
C -0.9317 0.3526 1.5742
H 2.6273 -4.2704 -0.3181
H 2.6344 -0.0301 0.2820
H -0.6598 2.5153 1.9748
H -2.4790 2.2905 -0.7463
C -0.0518 0.3681 0.3447
H -1.7712 -0.3304 1.5266
C -0.8520 0.7090 -0.9027
C 0.0099 -2.1384 0.0020
C -1.1620 1.6286 2.3330
C -1.1269 2.0462 -2.5608
H 0.7599 0.6965 2.9548
C 2.7847 -2.1499 -0.0184
H -1.6378 -0.0367 -1.0528
H 0.8874 1.3635 -2.0388
C -1.4481 2.1275 -1.0528
H 3.8658 -2.1455 -0.0244
C 2.0886 -0.9568 0.1546
C 0.6957 -0.9327 0.1683
H -1.0726 -2.1457 0.0082
C -0.3088 0.5376 2.9250
C 0.6992 -3.3320 -0.1713
H -0.7073 -0.0242 3.7554

Rotational constants (GHz): 0.936, 0.520, 0.390